Tautomers, calculated (gas phase, 298.15 K, ±0.5 kcal/mol):

tautomer A,tautomer B,ΔH (A to B) (kcal/mol),ΔG (A to B) (kcal/mol)
COC(=O)C=C(O)C(O)=Cc1ccco1,COC(=O)CC(=O)C(=O)Cc1ccco1,3.8,2.0
COC(O)=CC(=O)C(=O)Cc1ccco1,COC(=O)CC(=O)C(=O)Cc1ccco1,-4.9,-5.9
COC(=O)CC(=O)C(O)=Cc1ccco1,COC(=O)CC(=O)C(=O)Cc1ccco1,0.6,-0.4
COC(=O)C=C(O)C(=O)Cc1ccco1,COC(=O)CC(=O)C(=O)Cc1ccco1,2.5,1.5
CCC1=CC(=C(C)C)NC=C1,CCc1ccnc(C(C)C)c1,-22.7,-21.5
COCNC(O)C(N)C=O,COCNC(=O)C(N)CO,-18.2,-17.8
COCNC(O)=C(N)CO,COCNC(=O)C(N)CO,-25.7,-25.5
COCNC(O)C(N)=CO,COCNC(=O)C(N)CO,-22.8,-23.1
COCNC(O)C(=N)CO,COCNC(=O)C(N)CO,-20.4,-20.3